Bond lengths and angles of C#CCCO/C=C/C(C)=O (calculated, isolated molecules, atoms numbered as in the SMILES, hydrogens last)

| bond | length (Å) |
| --- | --- |
| C1#C2 | 1.204 |
| C2-C3 | 1.460 |
| C3-C4 | 1.517 |
| C4-O5 | 1.423 |
| O5-C6 | 1.341 |
| C6=C7 | 1.342 |
| C7-C8 | 1.470 |
| C8-C9 | 1.511 |
| C8=O10 | 1.218 |

| angle | value (degrees) |
| --- | --- |
| C1-C2-C3 | 178.2 |
| C2-C3-C4 | 110.8 |
| C3-C4-O5 | 106.7 |
| C4-O5-C6 | 116.6 |
| O5-C6-C7 | 127.5 |
| C6-C7-C8 | 122.3 |
| C7-C8-C9 | 119.5 |
| C7-C8-O10 | 119.8 |
| C9-C8-O10 | 120.6 |